**Geometry, calculated (gas phase, Å, at the energy minimum)**

**CC(C)(C)[C@H]1C[C@@H]1C(N)=O, C8H15NO**

Rotational constants (GHz): 2.422, 0.757, 0.727

25
CC(C)(C)[C@H]1C[C@@H]1C(N)=O C8H15NO
H -2.1404 -1.6197 1.3341
H 2.0458 1.7785 -0.2077
H 0.0736 -2.7488 1.1606
H 2.3350 -0.0321 -0.1427
H 1.0968 -0.2931 2.6821
N -0.4426 1.5028 -3.2429
C 0.0647 1.7668 -2.0067
O 0.1218 2.8983 -1.5600
H -0.6868 2.2821 -3.8257
H 1.5370 -1.8634 0.7531
H -0.3790 0.5903 -3.6490
C 0.4625 -1.9128 0.5785
H -0.3502 -1.2242 3.0895
H 0.4647 -0.3795 -1.7402
H -2.2726 0.1256 1.0910
H -1.9555 -0.9332 -0.2847
H 0.2918 -2.1415 -0.4740
H -0.2344 1.5195 0.5655
C 1.6336 0.7817 -0.2445
C 0.5089 0.5757 -1.2365
C -1.7424 -0.7730 0.7731
H -0.4626 0.5206 2.8360
C 0.2425 0.5982 0.2507
C 0.0272 -0.3918 2.4938
C -0.2395 -0.6272 1.0069

**CC(C)(C)C(=O)/C=C\[C@H](O)C(N)=O, C9H15NO3**

Rotational constants (GHz): 1.668, 0.405, 0.372

28
CC(C)(C)C(=O)/C=C\[C@H](O)C(N)=O C9H15NO3
C -1.8597 -0.9701 -1.6519
C 0.4038 0.2054 0.1324
C 1.8925 2.1663 0.5106
H -0.6011 -1.0605 1.6182
H -1.4417 0.0019 -1.9209
H -0.7571 2.4262 1.2508
H 2.6171 -0.2386 1.6421
C -1.5682 -1.2857 -0.2120
H -2.2801 -1.9788 0.2209
H 0.6139 -1.2783 -2.1981
H 2.7102 1.6855 -0.0224
C 1.8223 0.2956 2.1625
C -0.6088 -0.7772 0.5749
C -1.2362 -2.0300 -2.5761
H -0.7831 1.1389 2.4582
N 0.1014 -2.0198 -2.6537
H 2.3106 2.8303 1.2670
H -3.4047 -1.7280 -2.4467
C -0.1391 1.8436 1.9342
H 1.2133 -0.4295 2.7005
C 0.9936 1.1377 1.1837
O -3.2472 -0.9766 -1.8520
H 0.2866 2.5248 2.6713
O 0.7620 0.2648 -1.0360
H 2.2825 0.9553 2.8982
H 0.5509 -2.6633 -3.2782
O -1.9684 -2.8048 -3.1704
H 1.3345 2.7652 -0.2071